## Calculated bond lengths and angles (isolated molecules, atoms numbered as in the SMILES, hydrogens last)

### COC(=O)c1snc(O)c1C#N

{"bond": "C1-O2", "length_angstrom": 1.437}
{"bond": "O2-C3", "length_angstrom": 1.327}
{"bond": "C3=O4", "length_angstrom": 1.206}
{"bond": "C3-C5", "length_angstrom": 1.480}
{"bond": "C5:S6", "length_angstrom": 1.698}
{"bond": "S6:N7", "length_angstrom": 1.646}
{"bond": "N7:C8", "length_angstrom": 1.308}
{"bond": "C8-O9", "length_angstrom": 1.336}
{"bond": "C8:C10", "length_angstrom": 1.427}
{"bond": "C10-C11", "length_angstrom": 1.422}
{"bond": "C11#N12", "length_angstrom": 1.158}
{"bond": "C10:C5", "length_angstrom": 1.378}

{"angle": "C1-O2-C3", "value_degrees": 114.6}
{"angle": "O2-C3-O4", "value_degrees": 125.7}
{"angle": "O2-C3-C5", "value_degrees": 111.9}
{"angle": "O4-C3-C5", "value_degrees": 122.4}
{"angle": "C3-C5-S6", "value_degrees": 119.3}
{"angle": "C3-C5-C10", "value_degrees": 131.2}
{"angle": "S6-C5-C10", "value_degrees": 109.5}
{"angle": "C5-S6-N7", "value_degrees": 95.1}
{"angle": "S6-N7-C8", "value_degrees": 109.7}
{"angle": "N7-C8-O9", "value_degrees": 122.3}
{"angle": "N7-C8-C10", "value_degrees": 116.7}
{"angle": "O9-C8-C10", "value_degrees": 121.0}
{"angle": "C8-C10-C11", "value_degrees": 123.5}
{"angle": "C8-C10-C5", "value_degrees": 109.0}

### C=CC[C@H]1CCO1

{"bond": "C1=C2", "length_angstrom": 1.332}
{"bond": "C2-C3", "length_angstrom": 1.496}
{"bond": "C3-C4", "length_angstrom": 1.517}
{"bond": "C4-C5", "length_angstrom": 1.536}
{"bond": "C5-C6", "length_angstrom": 1.532}
{"bond": "C6-O7", "length_angstrom": 1.444}
{"bond": "O7-C4", "length_angstrom": 1.448}

{"angle": "C1-C2-C3", "value_degrees": 124.2}
{"angle": "C2-C3-C4", "value_degrees": 113.3}
{"angle": "C3-C4-C5", "value_degrees": 118.5}
{"angle": "C3-C4-O7", "value_degrees": 112.1}
{"angle": "C5-C4-O7", "value_degrees": 91.5}
{"angle": "C4-C5-C6", "value_degrees": 85.0}
{"angle": "C5-C6-O7", "value_degrees": 91.8}
{"angle": "C6-O7-C4", "value_degrees": 91.5}

### CC(=O)O[C@H]1CCC[C@H](C(=O)O)O1

{"bond": "C1-C2", "length_angstrom": 1.495}
{"bond": "C2=O3", "length_angstrom": 1.205}
{"bond": "C2-O4", "length_angstrom": 1.353}
{"bond": "O4-C5", "length_angstrom": 1.412}
{"bond": "C5-C6", "length_angstrom": 1.505}
{"bond": "C6-C7", "length_angstrom": 1.528}
{"bond": "C7-C8", "length_angstrom": 1.525}
{"bond": "C8-C9", "length_angstrom": 1.521}
{"bond": "C9-C10", "length_angstrom": 1.534}
{"bond": "C10=O11", "length_angstrom": 1.201}
{"bond": "C10-O12", "length_angstrom": 1.334}
{"bond": "C9-O13", "length_angstrom": 1.422}
{"bond": "O13-C5", "length_angstrom": 1.411}

{"angle": "C1-C2-O3", "value_degrees": 125.5}
{"angle": "C1-C2-O4", "value_degrees": 111.1}
{"angle": "O3-C2-O4", "value_degrees": 123.4}
{"angle": "C2-O4-C5", "value_degrees": 114.8}
{"angle": "O4-C5-C6", "value_degrees": 110.1}
{"angle": "O4-C5-O13", "value_degrees": 105.8}
{"angle": "C6-C5-O13", "value_degrees": 111.6}
{"angle": "C5-C6-C7", "value_degrees": 107.7}
{"angle": "C6-C7-C8", "value_degrees": 110.2}
{"angle": "C7-C8-C9", "value_degrees": 111.1}
{"angle": "C8-C9-C10", "value_degrees": 112.8}
{"angle": "C8-C9-O13", "value_degrees": 111.9}
{"angle": "C10-C9-O13", "value_degrees": 111.8}
{"angle": "C9-C10-O11", "value_degrees": 121.7}